Reaction enthalpies from bond strengths, calculated (isolated molecules, 298.15 K, bond dissociation enthalpies in kJ/mol, ±3 kJ/mol)

c1ccc(CCNCCc2ccccc2)cc1 + BrBr → BrCCNCCc1ccccc1 + Brc1ccccc1; broken C-C in c1ccc(CCNCCc2ccccc2)cc1 439, Br-Br in BrBr 192; formed C-Br in BrCCNCCc1ccccc1 303, C-Br in Brc1ccccc1 343; ΔH 631 - 646 = -15 kJ/mol